Calculated geometry and vibrations (gas phase, Å, at the energy minimum):

O/N=C/[C@]1(NCc2cccc3ccccc23)CCSC1, C16H18N2OS

38
O/N=C/[C@]1(NCc2cccc3ccccc23)CCSC1 C16H18N2OS
O 3.498 -1.873 -2.052
N 2.564 -2.330 -1.112
C 2.334 -1.436 -0.238
C 1.360 -1.680 0.878
N 0.316 -0.663 0.756
C -0.652 -0.876 -0.320
C -1.574 0.306 -0.427
C -2.872 0.194 0.006
C -3.769 1.283 -0.060
C -3.352 2.482 -0.572
C -2.021 2.643 -1.033
C -1.579 3.875 -1.574
C -0.293 4.023 -2.023
C 0.609 2.940 -1.949
C 0.209 1.736 -1.426
C -1.117 1.551 -0.957
C 2.052 -1.483 2.231
C 1.084 -1.960 3.314
S 0.099 -3.311 2.572
C 0.861 -3.128 0.934
H 3.585 -2.625 -2.642
H 2.820 -0.463 -0.287
H -0.192 -0.590 1.629
H -1.262 -1.774 -0.166
H -0.099 -1.019 -1.250
H -3.215 -0.754 0.403
H -4.785 1.162 0.290
H -4.030 3.323 -0.633
H -2.279 4.699 -1.627
H 0.035 4.967 -2.435
H 1.623 3.062 -2.303
H 0.913 0.921 -1.358
H 2.955 -2.093 2.248
H 2.332 -0.439 2.374
H 1.612 -2.331 4.188
H 0.412 -1.167 3.636
H 1.694 -3.817 0.818
H 0.124 -3.352 0.168

Vibrational wavenumbers, cm⁻¹: 12, 29, 53, 58, 73, 118, 135, 155, 170, 174, 214, 236, 272, 290, 349, 364, 381, 405, 424, 435, 465, 474, 495, 514, 523, 543, 568, 612, 649, 665, 709, 728, 735, 746, 781, 793, 803, 811, 831, 850, 872, 893, 912, 925, 954, 957, 970, 974, 988, 996, 997, 1005, 1038, 1051, 1076, 1092, 1101, 1126, 1154, 1162, 1178, 1183, 1187, 1226, 1230, 1253, 1255, 1266, 1280, 1292, 1292, 1312, 1354, 1375, 1397, 1414, 1430, 1435, 1475, 1480, 1489, 1498, 1506, 1520, 1526, 1553, 1630, 1642, 1673, 1700, 2997, 3056, 3065, 3066, 3088, 3109, 3116, 3126, 3144, 3169, 3174, 3178, 3186, 3200, 3201, 3214, 3523, 3843
Zero-point energy: 196.4 kcal/mol
Entropy at 298.15 K (vibrations below 60 cm^-1 counted as 60): 568.4 J/(mol K)
Rotational constants (GHz): 0.471, 0.197, 0.156

O/N=C\[C@]1(NCc2cccc3ccccc23)CCSC1, C16H18N2OS

38
O/N=C\[C@]1(NCc2cccc3ccccc23)CCSC1 C16H18N2OS
O 1.046 -2.827 2.861
N 1.243 -1.506 3.304
C 0.438 -0.693 2.739
C -0.623 -0.989 1.698
N -0.112 -1.660 0.497
C 1.232 -1.298 0.043
C 1.346 0.124 -0.437
C 2.148 1.006 0.247
C 2.273 2.355 -0.154
C 1.589 2.809 -1.250
C 0.763 1.930 -1.996
C 0.061 2.382 -3.141
C -0.730 1.527 -3.862
C -0.854 0.178 -3.465
C -0.192 -0.287 -2.357
C 0.637 0.574 -1.592
C -1.352 0.307 1.316
C -2.563 -0.096 0.492
S -3.225 -1.596 1.288
C -1.735 -1.861 2.301
H 1.699 -3.308 3.374
H 0.575 0.331 3.068
H -0.109 -2.655 0.678
H 1.467 -1.977 -0.779
H 1.991 -1.459 0.818
H 2.688 0.658 1.118
H 2.909 3.024 0.408
H 1.673 3.840 -1.566
H 0.166 3.418 -3.438
H -1.260 1.881 -4.735
H -1.483 -0.492 -4.035
H -0.319 -1.311 -2.040
H -0.708 0.994 0.770
H -1.676 0.798 2.237
H -2.276 -0.330 -0.529
H -3.330 0.674 0.491
H -1.465 -2.913 2.301
H -1.929 -1.554 3.328

Vibrational wavenumbers, cm⁻¹: 27, 43, 52, 83, 93, 125, 139, 161, 179, 205, 230, 262, 270, 326, 365, 382, 412, 426, 436, 449, 475, 490, 504, 521, 536, 561, 590, 614, 653, 702, 704, 707, 743, 752, 786, 798, 804, 816, 844, 865, 873, 883, 902, 908, 921, 930, 969, 974, 990, 999, 1000, 1009, 1038, 1045, 1075, 1083, 1091, 1117, 1140, 1162, 1169, 1180, 1189, 1226, 1232, 1251, 1262, 1272, 1293, 1298, 1318, 1335, 1356, 1371, 1380, 1400, 1413, 1429, 1475, 1481, 1486, 1495, 1499, 1513, 1530, 1553, 1629, 1641, 1672, 1697, 3003, 3041, 3060, 3070, 3085, 3113, 3134, 3144, 3163, 3170, 3174, 3178, 3187, 3200, 3202, 3214, 3541, 3842
Zero-point energy: 197.0 kcal/mol
Entropy at 298.15 K (vibrations below 60 cm^-1 counted as 60): 554.0 J/(mol K)
Rotational constants (GHz): 0.493, 0.252, 0.197